Calculated reaction enthalpies from bond strengths (gas phase, 298.15 K, bond dissociation enthalpies in kJ/mol, ±2 kJ/mol)

[N-]=[N+]=NCO + chloromethane, CCl -> methane, C + [N-]=[N+]=NC(O)Cl; broken H-C in [N-]=[N+]=NCO 383.8, C-Cl in chloromethane, CCl 349.7; formed H-C in methane, C 438.0, C-Cl in [N-]=[N+]=NC(O)Cl 325.4; ΔH 733.5 - 763.4 = -29.9 kJ/mol

CN(C)C1CCN(C(N)=O)C1 + hydrogen, [H][H] -> NC(=O)N1CCCC1 + dimethylamine, CNC; broken C-N in CN(C)C1CCN(C(N)=O)C1 330.5, H-H in hydrogen, [H][H] 435.4; formed C-H in NC(=O)N1CCCC1 413.4, N-H in dimethylamine, CNC 392.6; ΔH 765.9 - 806.0 = -40.1 kJ/mol

CCOc1nn(C)c(C(F)F)c1F + hydrogen chloride, Cl -> CCOc1nn(C)c(C(F)(F)Cl)c1F + hydrogen, [H][H]; broken C-H in CCOc1nn(C)c(C(F)F)c1F 408.6, Cl-H in hydrogen chloride, Cl 431.1; formed C-Cl in CCOc1nn(C)c(C(F)(F)Cl)c1F 332.0, H-H in hydrogen, [H][H] 435.4; ΔH 839.7 - 767.4 = 72.3 kJ/mol